Conformers of CO/C(CC1CC1)=N/COC(C)=O, calculated (gas phase, atoms numbered as in the SMILES, hydrogens last, from a machine-learned potential, ±0.1 kcal/mol)

conformer  shape                                                                                         ΔE (kcal/mol)
1          C1-O2-C3-C4 179°; O2-C3-C4-C5 37°; C3-C4-C5-C6 81°; C3-N8-C9-O10 123°; N8-C9-O10-C11 -82°     0.00
2          C1-O2-C3-C4 -175°; O2-C3-C4-C5 91°; C3-C4-C5-C6 -83°; C3-N8-C9-O10 146°; N8-C9-O10-C11 -80°   0.21
3          C1-O2-C3-C4 -177°; O2-C3-C4-C5 88°; C3-C4-C5-C6 -45°; C3-N8-C9-O10 173°; N8-C9-O10-C11 -76°   0.74
4          C1-O2-C3-C4 -178°; O2-C3-C4-C5 79°; C3-C4-C5-C6 -155°; C3-N8-C9-O10 66°; N8-C9-O10-C11 -176°  1.49